Calculated positions (bohr) and forces (hartree/bohr, ±0.00018), distorted molecules. Atoms in the order of the SMILES, hydrogens last

# C/C=C/[C@H](O)[S@@](C)=O

Energy above the relaxed shape: 0.0098 hartree

atom	x (bohr)	y (bohr)	z (bohr)	Fx (hartree/bohr)	Fy (hartree/bohr)	Fz (hartree/bohr)
C1	1.788	4.531	2.220	0.0001	0.0003	0.0002
C2	0.433	2.068	1.971	-0.0003	0.0001	-0.0006
C3	-1.158	1.515	0.097	-0.0002	-0.0004	0.0008
C4	-2.490	-0.943	-0.137	-0.0067	0.0010	-0.0011
O5	-1.991	-2.576	1.856	0.0002	0.0001	-0.0005
S6	-1.620	-2.679	-3.072	-0.0070	0.0053	0.0067
C7	1.661	-2.544	-2.491	0.0203	-0.0600	-0.0620
O8	-2.487	-5.288	-2.413	0.0030	0.0013	-0.0011
H9	1.295	5.460	3.992	0.0001	0.0000	0.0000
H10	1.329	5.805	0.671	-0.0001	-0.0001	-0.0001
H11	3.829	4.243	2.243	-0.0001	0.0000	0.0000
H12	0.758	0.651	3.412	0.0001	-0.0001	0.0001
H13	-1.563	2.892	-1.365	-0.0001	0.0002	-0.0002
H14	-4.526	-0.664	-0.407	-0.0001	0.0007	0.0016
H15	-2.444	-4.247	1.233	-0.0002	-0.0001	0.0003
H16	2.485	-4.037	-3.973	-0.0173	0.0307	0.0308
H17	2.476	-0.801	-3.010	0.0055	0.0224	0.0004
H18	2.147	-3.259	-0.698	0.0029	-0.0014	0.0247

# [SiH3][C@H]1CC[C@H]1CCl

Energy above the relaxed shape: 0.2974 hartree

atom	x (bohr)	y (bohr)	z (bohr)	Fx (hartree/bohr)	Fy (hartree/bohr)	Fz (hartree/bohr)
Si1	0.609	3.697	-1.068	0.0861	-0.0251	-0.0308
C2	1.649	0.475	0.574	0.0801	0.0254	-0.1492
C3	0.800	0.057	2.958	-0.0677	0.0325	0.1872
C4	-1.817	-1.082	2.552	0.0605	-0.0754	-0.0319
C5	0.305	-1.692	-0.651	0.1180	-0.0119	0.2518
C6	-1.060	-2.163	-2.453	0.0190	0.3444	-0.1501
Cl7	1.002	-2.529	-5.297	0.0194	0.0028	-0.0256
H8	2.069	5.554	0.185	0.0106	0.0183	0.0170
H9	1.377	4.355	-3.898	-0.0122	-0.0182	0.0262
H10	-1.822	4.070	-0.591	-0.0737	0.0102	0.0109
H11	3.808	0.063	0.246	-0.0357	0.0206	0.0056
H12	0.216	1.831	4.181	0.0299	-0.0203	-0.0169
H13	1.906	-1.201	4.418	-0.0163	0.0218	-0.0368
H14	-3.285	-0.345	1.473	-0.0251	0.0249	-0.0033
H15	-1.996	-3.013	3.315	-0.0119	0.0146	-0.0015
H16	1.235	-3.414	-0.206	0.0200	-0.0180	0.0190
H17	-1.962	-3.343	-2.940	-0.2238	-0.2971	-0.0772
H18	-2.275	-0.171	-3.001	0.0228	-0.0495	0.0054